**Bond strengths, calculated (isolated molecules, 298.15 K, some bonds left out, from a machine-learned potential, ±2 kJ/mol)**

CCc1cc[nH]c(=O)c1

| bond | radicals formed | bond dissociation enthalpy (kJ/mol) |
| --- | --- | --- |
| C-C | methyl radical, [CH3] + [CH2]c1cc[nH]c(=O)c1 | 327.3 |
| C-C | ethyl radical, [CH2]C + O=c1c[c]cc[nH]1 | 425.8 |
| C-H | [CH2]Cc1cc[nH]c(=O)c1 + hydrogen atom, [H] | 425.4 |
| C-H | C[CH]c1cc[nH]c(=O)c1 + hydrogen atom, [H] | 365.9 |
| C-H | CCc1[c]c[nH]c(=O)c1 + hydrogen atom, [H] | 487.2 |
| C-H | CCc1c[c][nH]c(=O)c1 + hydrogen atom, [H] | 472.8 |
| N-H | CCC1=CC(=O)[N]C=C1 + hydrogen atom, [H] | 403.7 |
| C-H | CCc1[c]c(=O)[nH]cc1 + hydrogen atom, [H] | 483.5 |

COc1coc(C#N)n1

| bond | radicals formed | bond dissociation enthalpy (kJ/mol) |
| --- | --- | --- |
| C-O | methyl radical, [CH3] + N#Cc1nc([O])co1 | 267.4 |
| C-O | methoxy radical, C[O] + N#Cc1n[c]co1 | 454.6 |
| C-C | COc1co[c]n1 + [C]#N | 559.9 |
| C-H | [CH2]Oc1coc(C#N)n1 + hydrogen atom, [H] | 414.5 |
| C-H | COc1[c]oc(C#N)n1 + hydrogen atom, [H] | 516.2 |

COC(=O)c1ccccc1[N+](=O)[O-]

| bond | radicals formed | bond dissociation enthalpy (kJ/mol) |
| --- | --- | --- |
| C-O | methyl radical, [CH3] + [O]C(=O)c1ccccc1[N+](=O)[O-] | 375.8 |
| C-C | CO[C]=O + O=[N+]([O-])c1[c]cccc1 | 434.0 |
| C-H | [CH2]OC(=O)c1ccccc1[N+](=O)[O-] + hydrogen atom, [H] | 422.4 |
| C-H | COC(=O)c1[c]cccc1[N+](=O)[O-] + hydrogen atom, [H] | 480.6 |
| C-H | COC(=O)c1c[c]ccc1[N+](=O)[O-] + hydrogen atom, [H] | 475.7 |
| C-H | COC(=O)c1cc[c]cc1[N+](=O)[O-] + hydrogen atom, [H] | 475.8 |
| C-H | COC(=O)c1ccc[c]c1[N+](=O)[O-] + hydrogen atom, [H] | 484.1 |
| C-N | COC(=O)c1[c]cccc1 + O=[N+][O-] | 283.2 |

C=CC=Nc1ccc(Cl)cc1

| bond | radicals formed | bond dissociation enthalpy (kJ/mol) |
| --- | --- | --- |
| C-C | vinyl radical, [CH]=C + [CH]=Nc1ccc(Cl)cc1 | 440.3 |
| C-N | C=CC=[N] + Clc1cc[c]cc1 | 389.3 |
| C-Cl | C=CC=Nc1cc[c]cc1 + chlorine atom, [Cl] | 407.0 |
| C-H | [CH]=CC=Nc1ccc(Cl)cc1 + hydrogen atom, [H] | 468.2 |
| C-H | C=[C]C=Nc1ccc(Cl)cc1 + hydrogen atom, [H] | 435.9 |
| C-H | C=C[C]=Nc1ccc(Cl)cc1 + hydrogen atom, [H] | 408.9 |
| C-H | C=CC=Nc1[c]cc(Cl)cc1 + hydrogen atom, [H] | 472.1 |

CC(=O)Nc1cc(O)cc(F)n1

| bond | radicals formed | bond dissociation enthalpy (kJ/mol) |
| --- | --- | --- |
| C-C | methyl radical, [CH3] + O=[C]Nc1cc(O)cc(F)n1 | 373.9 |
| C-N | acetyl radical, C[C]=O + [NH]c1cc(O)cc(F)n1 | 369.1 |
| C-N | CC([NH])=O + Oc1c[c]nc(F)c1 | 473.0 |
| C-O | CC(=O)Nc1c[c]cc(F)n1 + hydroxyl radical, [OH] | 479.0 |
| C-F | CC(=O)Nc1cc(O)c[c]n1 + fluorine atom, [F] | 531.5 |
| C-H | [CH2]C(=O)Nc1cc(O)cc(F)n1 + hydrogen atom, [H] | 409.9 |
| N-H | CC(=O)[N]c1cc(O)cc(F)n1 + hydrogen atom, [H] | 442.0 |
| C-H | CC(=O)Nc1[c]c(O)cc(F)n1 + hydrogen atom, [H] | 483.6 |
| O-H | CC(=O)Nc1cc([O])cc(F)n1 + hydrogen atom, [H] | 408.8 |
| C-H | CC(=O)Nc1cc(O)[c]c(F)n1 + hydrogen atom, [H] | 493.5 |

CC(C)(C)C1CCCC1O

| bond | radicals formed | bond dissociation enthalpy (kJ/mol) |
| --- | --- | --- |
| C-C | methyl radical, [CH3] + C[C](C)C1CCCC1O | 359.3 |
| C-C | tert-butyl radical, C[C](C)C + OC1[CH]CCC1 | 345.8 |
| C-O | CC(C)(C)C1[CH]CCC1 + hydroxyl radical, [OH] | 387.8 |
| C-H | [CH2]C(C)(C)C1CCCC1O + hydrogen atom, [H] | 425.0 |
| C-H | CC(C)(C)[C]1CCCC1O + hydrogen atom, [H] | 400.7 |
| C-H | CC(C)(C)C1[CH]CCC1O + hydrogen atom, [H] | 406.2 |
| C-H | CC(C)(C)C1C[CH]CC1O + hydrogen atom, [H] | 409.2 |
| C-H | CC(C)(C)C1CC[CH]C1O + hydrogen atom, [H] | 408.7 |
| C-H | CC(C)(C)C1CCC[C]1O + hydrogen atom, [H] | 388.1 |
| O-H | CC(C)(C)C1CCCC1[O] + hydrogen atom, [H] | 433.3 |

CSC1CN(Br)CCO1

| bond | radicals formed | bond dissociation enthalpy (kJ/mol) |
| --- | --- | --- |
| C-S | methyl radical, [CH3] + [S]C1CN(Br)CCO1 | 305.8 |
| C-S | C[S] + BrN1C[CH]OCC1 | 292.7 |
| Br-N | CSC1C[N]CCO1 + bromine atom, [Br] | 193.7 |
| C-H | [CH2]SC1CN(Br)CCO1 + hydrogen atom, [H] | 397.1 |
| C-H | CS[C]1CN(Br)CCO1 + hydrogen atom, [H] | 383.6 |
| C-H | CSC1CN(Br)C[CH]O1 + hydrogen atom, [H] | 405.0 |